Enthalpies of homolysis, calculated (gas phase, 298.15 K, ±2 kJ/mol):

**OB(O)c1ccc(C2CO2)o1**

bond	radicals formed	enthalpy of homolysis (kJ/mol)
C-H	OB(O)c1ccc([C]2CO2)o1 + [H]	403.0
C-H	OB(O)c1ccc(C2[CH]O2)o1 + [H]	435.0
C-C	OB(O)c1cc[c]o1 + [CH]1CO1	487.2
O-H	[O]B(O)c1ccc(C2CO2)o1 + [H]	494.7
C-H	OB(O)c1c[c]c(C2CO2)o1 + [H]	502.0
C-H	OB(O)c1[c]cc(C2CO2)o1 + [H]	502.2
C-B	O[B]O + [c]1ccc(C2CO2)o1	540.8
B-O	[OH] + O[B]c1ccc(C2CO2)o1	630.1

**CC(CC=O)CN(C)C**

bond	radicals formed	enthalpy of homolysis (kJ/mol)
C-N	C[N]CC(C)CC=O + [CH3]	325.0
C-N	[CH2]C(C)CC=O + C[N]C	336.4
C-C	C[CH]CC=O + [CH2]N(C)C	337.2
C-C	C[CH]CN(C)C + [CH2]C=O	343.2
C-C	[CH2]C(C)CN(C)C + [CH]=O	354.1
C-C	[CH3] + CN(C)C[CH]CC=O	371.0
C-H	CC(C[C]=O)CN(C)C + [H]	372.9
C-H	CC([CH]C=O)CN(C)C + [H]	379.1
C-H	[CH2]N(C)CC(C)CC=O + [H]	385.2
C-H	CC([CH]N(C)C)CC=O + [H]	388.1
C-H	C[C](CC=O)CN(C)C + [H]	402.9
C-H	[CH2]C(CC=O)CN(C)C + [H]	427.0

**CC(=O)OC1CCN(O)C1**

bond	radicals formed	enthalpy of homolysis (kJ/mol)
N-O	CC(=O)OC1CC[N]C1 + [OH]	249.4
O-H	CC(=O)OC1CCN([O])C1 + [H]	307.0
C-O	CC([O])=O + ON1C[CH]CC1	370.7
C-H	CC(=O)OC1[CH]N(O)CC1 + [H]	392.0
C-C	[CH3] + O=[C]OC1CCN(O)C1	393.8
C-H	CC(=O)OC1C[CH]N(O)C1 + [H]	394.2
C-O	C[C]=O + [O]C1CCN(O)C1	408.3
C-H	[CH2]C(=O)OC1CCN(O)C1 + [H]	412.0
C-H	CC(=O)O[C]1CCN(O)C1 + [H]	413.6
C-H	CC(=O)OC1[CH]CN(O)C1 + [H]	417.3

**C=CC(NC(C)=O)OC=CCC**

bond	radicals formed	enthalpy of homolysis (kJ/mol)
C-O	C=C[CH]NC(C)=O + CCC=C[O]	191.2
C-C	[CH2]C=COC(C=C)NC(C)=O + [CH3]	306.5
C-N	C=C[CH]OC=CCC + CC([NH])=O	342.8
C-H	C=CC(NC(C)=O)OC=C[CH]C + [H]	352.0
C-H	C=C[C](NC(C)=O)OC=CCC + [H]	357.5
C-C	C=CC(N[C]=O)OC=CCC + [CH3]	371.6
C-N	C=CC([NH])OC=CCC + C[C]=O	407.4
C-C	[CH]=C + CCC=CO[CH]NC(C)=O	408.9
C-H	[CH2]C(=O)NC(C=C)OC=CCC + [H]	412.3
C-H	[CH2]CC=COC(C=C)NC(C)=O + [H]	425.0
C-O	C=CC([O])NC(C)=O + [CH]=CCC	425.3
C-C	[CH]=COC(C=C)NC(C)=O + [CH2]C	429.9
N-H	C=CC([N]C(C)=O)OC=CCC + [H]	455.3
C-H	C=CC(NC(C)=O)O[C]=CCC + [H]	456.3
C-H	C=CC(NC(C)=O)OC=[C]CC + [H]	459.0
C-H	C=[C]C(NC(C)=O)OC=CCC + [H]	463.6
C-H	[CH]=CC(NC(C)=O)OC=CCC + [H]	468.9

**CC(=O)Oc1cccc2cc(C(=O)O)[nH]c12**

bond	radicals formed	enthalpy of homolysis (kJ/mol)
C-O	C[C]=O + [O]c1cccc2cc(C(=O)O)[nH]c12	290.6
C-C	[CH3] + O=[C]Oc1cccc2cc(C(=O)O)[nH]c12	392.9
N-H	CC(=O)Oc1cccc2c1[N]C(C(=O)O)=C2 + [H]	408.0
C-H	[CH2]C(=O)Oc1cccc2cc(C(=O)O)[nH]c12 + [H]	411.8
C-O	CC([O])=O + O=C(O)c1cc2ccc[c]c2[nH]1	421.2
C-O	CC(=O)Oc1cccc2cc([C]=O)[nH]c12 + [OH]	459.9
O-H	CC(=O)Oc1cccc2cc(C([O])=O)[nH]c12 + [H]	465.5
C-H	CC(=O)Oc1c[c]cc2cc(C(=O)O)[nH]c12 + [H]	475.2
C-H	CC(=O)Oc1cc[c]c2cc(C(=O)O)[nH]c12 + [H]	477.1
C-H	CC(=O)Oc1[c]ccc2cc(C(=O)O)[nH]c12 + [H]	478.2
C-C	CC(=O)Oc1cccc2c[c][nH]c12 + O=[C]O	479.2
C-H	CC(=O)Oc1cccc2[c]c(C(=O)O)[nH]c12 + [H]	505.7

**C=Cc1cccnc1S**

bond	radicals formed	enthalpy of homolysis (kJ/mol)
C-S	C=Cc1[c]nccc1 + [SH]	350.3
S-H	C=Cc1cccnc1[S] + [H]	360.9
C-H	C=[C]c1cccnc1S + [H]	426.7
C-H	C=Cc1cc[c]nc1S + [H]	452.2
C-H	[CH]=Cc1cccnc1S + [H]	465.1
C-H	C=Cc1[c]ccnc1S + [H]	468.4
C-H	C=Cc1c[c]cnc1S + [H]	476.6
C-C	[CH]=C + Sc1[c]cccn1	487.2

**C=CC(OC(=O)Cc1ccncc1)[N+](=O)[O-]**

bond	radicals formed	enthalpy of homolysis (kJ/mol)
C-N	C=C[CH]OC(=O)Cc1ccncc1 + O=[N+][O-]	184.6
C-O	C=C[CH][N+](=O)[O-] + [O]C(=O)Cc1ccncc1	305.5
C-C	C=CC(O[C]=O)[N+](=O)[O-] + [CH2]c1ccncc1	352.9
C-H	C=C[C](OC(=O)Cc1ccncc1)[N+](=O)[O-] + [H]	357.9
C-H	C=CC(OC(=O)[CH]c1ccncc1)[N+](=O)[O-] + [H]	359.1
C-C	[CH2]C(=O)OC(C=C)[N+](=O)[O-] + [c]1ccncc1	408.8
C-C	[CH]=C + O=C(Cc1ccncc1)O[CH][N+](=O)[O-]	418.4
C-O	C=CC([O])[N+](=O)[O-] + O=[C]Cc1ccncc1	418.5
C-H	C=CC(OC(=O)Cc1c[c]ncc1)[N+](=O)[O-] + [H]	448.6
C-H	C=[C]C(OC(=O)Cc1ccncc1)[N+](=O)[O-] + [H]	466.8
C-H	[CH]=CC(OC(=O)Cc1ccncc1)[N+](=O)[O-] + [H]	471.3
C-H	C=CC(OC(=O)Cc1[c]cncc1)[N+](=O)[O-] + [H]	473.9

**O=C(O)CC#CCC(=O)O**

bond	radicals formed	enthalpy of homolysis (kJ/mol)
C-C	O=[C]O + [CH2]C#CCC(=O)O	337.1
C-H	O=C(O)[CH]C#CCC(=O)O + [H]	359.5
C-O	O=[C]CC#CCC(=O)O + [OH]	460.6
O-H	[O]C(=O)CC#CCC(=O)O + [H]	463.1
C-C	[CH2]C(=O)O + [C]#CCC(=O)O	503.7